# Effects of one substituent, computed (gas phase, 298.15 K, ±0.02 eV)

## Bond dissociation enthalpy

substituent,molecule,product,bond dissociation enthalpy (eV)
dimethylamino,CC(=O)OC(CC#N)N(C)C,[CH3] + CN(C)C(CC#N)O[C]=O,4.051
2-furyl,CC(=O)OC(CC#N)c1ccco1,[CH3] + N#CCC(O[C]=O)c1ccco1,4.129
methyl,CC(=O)OC(C)CC#N,[CH3] + CC(CC#N)O[C]=O,4.137
cyclopropyl,CC(=O)OC(CC#N)C1CC1,[CH3] + N#CCC(O[C]=O)C1CC1,4.140
benzyl,CC(=O)OC(CC#N)Cc1ccccc1,[CH3] + N#CCC(Cc1ccccc1)O[C]=O,4.144
H,CC(=O)OCCC#N,[CH3] + N#CCCO[C]=O,4.162
carboxy,CC(=O)OC(CC#N)C(=O)O,[CH3] + N#CCC(O[C]=O)C(=O)O,4.216
methylsulfonyl,CC(=O)OC(CC#N)S(C)(=O)=O,[CH3] + CS(=O)(=O)C(CC#N)O[C]=O,4.256

substituent,molecule,product,bond dissociation enthalpy (eV)
phenyl,CSCCCCc1ccccc1,CSCCC[CH]c1ccccc1 + [H],3.856
ethynyl,C#CCCCCSC,C#C[CH]CCCSC + [H],3.858
formyl,CSCCCCC=O,CSCCC[CH]C=O + [H],3.918
acetyl,CSCCCCC(C)=O,CSCCC[CH]C(C)=O + [H],3.943
acetamido,CSCCCCNC(C)=O,CSCCC[CH]NC(C)=O + [H],3.955
dimethylamino,CSCCCCN(C)C,CSCCC[CH]N(C)C + [H],3.993
methoxycarbonyl,COC(=O)CCCCSC,COC(=O)[CH]CCCSC + [H],4.071
carbamoyl,CSCCCCC(N)=O,CSCCC[CH]C(N)=O + [H],4.090
methoxy,COCCCCSC,CO[CH]CCCSC + [H],4.126
cyclopropyl,CSCCCCC1CC1,CSCCC[CH]C1CC1 + [H],4.193
chloro,CSCCCCCl,CSCCC[CH]Cl + [H],4.225
acetoxy,CSCCCCOC(C)=O,CSCCC[CH]OC(C)=O + [H],4.259
bromo,CSCCCCBr,CSCCC[CH]Br + [H],4.276
methyl,CCCCCSC,C[CH]CCCSC + [H],4.280
ethyl,CCCCCCSC,CC[CH]CCCSC + [H],4.287
isopropyl,CSCCCCC(C)C,CSCCC[CH]C(C)C + [H],4.290
hydroxymethyl,CSCCCCCO,CSCCC[CH]CO + [H],4.305
fluoro,CSCCCCF,CSCCC[CH]F + [H],4.317
H,CCCCSC,[CH2]CCCSC + [H],4.397
trifluoromethyl,CSCCCCC(F)(F)F,CSCCC[CH]C(F)(F)F + [H],4.421

## Oxidation of the sulfur atom with hydrogen peroxide with OO

substituent,molecule,product,reaction enthalpy (eV)
phenyl,NC(=O)CSCc1ccccc1,NC(=O)CS(=O)Cc1ccccc1 + O,-2.369
methyl,CCSCC(N)=O,CCS(=O)CC(N)=O + O,-2.355
amino,NCSCC(N)=O,NCS(=O)CC(N)=O + O,-2.354
cyclopropyl,NC(=O)CSCC1CC1,NC(=O)CS(=O)CC1CC1 + O,-2.345
H,CSCC(N)=O,CS(=O)CC(N)=O + O,-2.345
isopropyl,CC(C)CSCC(N)=O,CC(C)CS(=O)CC(N)=O + O,-2.342
aminomethyl,NCCSCC(N)=O,NCCS(=O)CC(N)=O + O,-2.327
benzyl,NC(=O)CSCCc1ccccc1,NC(=O)CS(=O)CCc1ccccc1 + O,-2.319
tert-butyl,CC(C)(C)CSCC(N)=O,CC(C)(C)CS(=O)CC(N)=O + O,-2.318
bromo,NC(=O)CSCBr,NC(=O)CS(=O)CBr + O,-2.267
cyano,N#CCSCC(N)=O,N#CCS(=O)CC(N)=O + O,-2.259
methoxycarbonyl,COC(=O)CSCC(N)=O,COC(=O)CS(=O)CC(N)=O + O,-2.246
hydroxy,NC(=O)CSCO,NC(=O)CS(=O)CO + O,-2.229
dimethylamino,CN(C)CSCC(N)=O,CN(C)CS(=O)CC(N)=O + O,-2.218
carboxy,NC(=O)CSCC(=O)O,NC(=O)CS(=O)CC(=O)O + O,-2.191
methoxy,COCSCC(N)=O,COCS(=O)CC(N)=O + O,-2.174
acetoxy,CC(=O)OCSCC(N)=O,CC(=O)OCS(=O)CC(N)=O + O,-2.149
fluoro,NC(=O)CSCF,NC(=O)CS(=O)CF + O,-2.117
methylsulfonyl,CS(=O)(=O)CSCC(N)=O,CS(=O)(=O)CS(=O)CC(N)=O + O,-2.111
nitro,NC(=O)CSC[N+](=O)[O-],NC(=O)CS(=O)C[N+](=O)[O-] + O,-2.092